Bonds broken and formed, computed (gas phase, 298.15 K, bond dissociation enthalpies in kJ/mol, from a machine-learned potential, ±2 kJ/mol):

Brc1ccc(Br)nn1 + ammonia (N) -> NBr + Brc1cccnn1; broken Br-C in Brc1ccc(Br)nn1 324.5, N-H in ammonia (N) 448.6; formed Br-N in NBr 217.8, C-H in Brc1cccnn1 458.4; ΔH 773.1 - 676.2 = 96.9 kJ/mol